**Bonds broken and formed, calculated (gas phase, 298.15 K, bond dissociation enthalpies in kJ/mol, machine-learned potential, ±3 kJ/mol)**

O=[N+]([O-])C1=CC1c1ccc(F)cc1 + C (methane) -> CC1=CC1c1ccc(F)cc1 + O=[NH+][O-]
Broken: C-N in O=[N+]([O-])C1=CC1c1ccc(F)cc1 242.8, C-H in C (methane) 438.0
Formed: C-C in CC1=CC1c1ccc(F)cc1 417.9, N-H in O=[NH+][O-] 294.5
ΔH = 680.8 - 712.4 = -31.6 kJ/mol

CC(=O)OC1CC(c2ccccc2)CCC1=O + Br (hydrogen bromide) -> CC(=O)OBr + O=C1CCC(c2ccccc2)CC1
Broken: O-C in CC(=O)OC1CC(c2ccccc2)CCC1=O 338.2, Br-H in Br (hydrogen bromide) 364.7
Formed: O-Br in CC(=O)OBr 177.8, C-H in O=C1CCC(c2ccccc2)CC1 382.4
ΔH = 702.9 - 560.2 = 142.7 kJ/mol